**Enthalpies of isomers of C9H11NO, computed (gas phase, 298.15 K, ±0.009 eV)**

isomer,enthalpy above the lowest of these (eV)
N#CCC(=O)/C=C\C1CCC1,0.092
N#CCC(=O)/C=C/C1CCC1,0.000